## Computed isomers of C4H5ClN2 (isolated molecules, 298.15 K, ±0.17 kcal/mol)

{"isomer": "N#CC/C=N/CCl", "relative_enthalpy_kcal_per_mol": 0.0}
{"isomer": "N#CC/C=N\\CCl", "relative_enthalpy_kcal_per_mol": 2.7}